One bond to hydrogen stretched or pressed, computed positions (Å) and forces (eV/Å, ±0.009). Atoms in the order of the SMILES, hydrogens last

molecule,bond,relaxed length (Å),length (Å),"force on H, away from its neighbour (eV/Å)",energy above the relaxed shape (eV)
C[S@](=O)[C@@H]1C=C[C@@H](CC#N)C=C1,C12–H23,1.083,1.191,-2.750,0.165

## C[S@](=O)[C@@H]1C=C[C@@H](CC#N)C=C1

atom,x (Å),y (Å),z (Å),Fx (eV/Å),Fy (eV/Å),Fz (eV/Å)
C1,-2.323,-0.627,-1.618,-0.029,-0.008,0.016
S2,-0.952,-1.337,-2.530,-0.006,-0.021,-0.014
O3,-1.109,-2.809,-2.460,0.005,0.019,0.003
C4,0.399,-0.912,-1.336,0.025,0.031,-0.089
C5,0.142,-1.542,-0.012,0.002,0.026,0.013
C6,0.065,-0.839,1.118,-0.003,0.013,0.034
C7,0.261,0.646,1.196,0.009,-0.047,-0.024
C8,1.412,0.960,2.177,-0.013,-0.005,0.000
C9,1.582,2.399,2.371,-0.001,0.007,0.009
N10,1.686,3.543,2.496,-0.001,0.007,-0.001
C11,0.523,1.262,-0.146,0.024,0.109,-0.087
C12,0.599,0.563,-1.279,0.497,1.182,-2.193
H13,-2.399,-1.115,-0.648,0.007,0.010,-0.020
H14,-2.173,0.445,-1.512,0.003,-0.002,0.001
H15,-3.212,-0.826,-2.212,0.018,0.004,0.008
H16,1.245,-1.399,-1.830,-0.001,-0.001,0.001
H17,-0.011,-2.613,-0.008,0.000,-0.001,-0.013
H18,-0.135,-1.352,2.052,0.000,-0.002,-0.008
H19,-0.642,1.101,1.619,-0.004,0.007,-0.003
H20,1.212,0.501,3.145,0.005,-0.002,-0.003
H21,2.343,0.543,1.794,0.006,-0.006,0.000
H22,0.678,2.335,-0.167,-0.005,-0.019,0.007
H23,0.829,1.123,-2.305,-0.537,-1.300,2.363